Calculated conformers (isolated molecules, atoms numbered as in the SMILES, hydrogens last, ±0.1 kcal/mol):

**NN[C@H]1CC[C@@H](C=O)CC[C@H]1O**

conformer	shape	ΔE (kcal/mol)
1	H13-N1-N2-C3 -86°; N1-N2-C3-C4 161°; C5-C6-C7-O8 -1°; C10-C11-O12-H28 164°	0.00
2	H13-N1-N2-C3 155°; N1-N2-C3-C4 159°; C5-C6-C7-O8 -3°; C10-C11-O12-H28 -178°	1.70
3	H13-N1-N2-C3 -89°; N1-N2-C3-C4 68°; C5-C6-C7-O8 131°; C10-C11-O12-H28 170°	1.78
4	H13-N1-N2-C3 -89°; N1-N2-C3-C4 65°; C5-C6-C7-O8 128°; C10-C11-O12-H28 161°	1.83
5	H13-N1-N2-C3 87°; N1-N2-C3-C4 66°; C5-C6-C7-O8 132°; C10-C11-O12-H28 167°	1.92

**NN[C@H]1CC[C@H](C=O)CCCN1CO**

conformer	shape	ΔE (kcal/mol)
1	H15-N1-N2-C3 98°; N1-N2-C3-C4 177°; C5-C6-C7-O8 -2°; C11-N12-C13-O14 62°; N12-C13-O14-H33 55°	0.00
2	H15-N1-N2-C3 75°; N1-N2-C3-C4 162°; C5-C6-C7-O8 4°; C11-N12-C13-O14 -80°; N12-C13-O14-H33 -75°	1.77
3	H15-N1-N2-C3 89°; N1-N2-C3-C4 172°; C5-C6-C7-O8 -129°; C11-N12-C13-O14 -75°; N12-C13-O14-H33 74°; hydrogen bond N1-H···O14 2.16 Å	2.53
4	H15-N1-N2-C3 90°; N1-N2-C3-C4 66°; C5-C6-C7-O8 -125°; C11-N12-C13-O14 69°; N12-C13-O14-H33 -173°; hydrogen bond N2-H···O14 2.20 Å	3.43
5	H15-N1-N2-C3 -30°; N1-N2-C3-C4 155°; C5-C6-C7-O8 3°; C11-N12-C13-O14 161°; N12-C13-O14-H33 74°	4.20

**NN[C@H]1CC[C@H](CO[C@H]2CCCO2)C1**

conformer	shape	ΔE (kcal/mol)
1	H15-N1-N2-C3 -30°; N1-N2-C3-C4 59°; C5-C6-C7-O8 59°; C6-C7-O8-C9 -174°; C7-O8-C9-C10 180°	0.00
2	H15-N1-N2-C3 157°; N1-N2-C3-C4 174°; C5-C6-C7-O8 -63°; C6-C7-O8-C9 177°; C7-O8-C9-C10 -180°	0.02
3	H15-N1-N2-C3 157°; N1-N2-C3-C4 174°; C5-C6-C7-O8 -62°; C6-C7-O8-C9 -179°; C7-O8-C9-C10 -180°	0.08
4	H15-N1-N2-C3 -31°; N1-N2-C3-C4 -71°; C5-C6-C7-O8 179°; C6-C7-O8-C9 167°; C7-O8-C9-C10 179°	0.19
5	H15-N1-N2-C3 -86°; N1-N2-C3-C4 -177°; C5-C6-C7-O8 60°; C6-C7-O8-C9 -175°; C7-O8-C9-C10 -178°	0.25

**NN[C@H]1CC[C@H](CO[C@@H]2CCCO2)C1**

conformer	shape	ΔE (kcal/mol)
1	H15-N1-N2-C3 88°; N1-N2-C3-C4 173°; C5-C6-C7-O8 -57°; C6-C7-O8-C9 -177°; C7-O8-C9-C10 -179°	0.00
2	H15-N1-N2-C3 -85°; N1-N2-C3-C4 74°; C5-C6-C7-O8 -64°; C6-C7-O8-C9 176°; C7-O8-C9-C10 180°	0.63
3	H15-N1-N2-C3 -157°; N1-N2-C3-C4 72°; C5-C6-C7-O8 -177°; C6-C7-O8-C9 173°; C7-O8-C9-C10 -179°	1.03
4	H15-N1-N2-C3 85°; N1-N2-C3-C4 62°; C5-C6-C7-O8 -56°; C6-C7-O8-C9 -179°; C7-O8-C9-C10 179°	1.24
5	H15-N1-N2-C3 85°; N1-N2-C3-C4 173°; C5-C6-C7-O8 -174°; C6-C7-O8-C9 -76°; C7-O8-C9-C10 -169°	1.86

**NN[C@H]1CC[C@H](CS[C@H]2CCCSC2)OC1**

conformer	shape	ΔE (kcal/mol)
1	H17-N1-N2-C3 148°; N1-N2-C3-C4 -67°; C5-C6-C7-S8 -49°; C6-C7-S8-C9 -63°; C7-S8-C9-C10 180°; N2 on C3 equatorial; C7 on C6 equatorial; S8 on C9 equatorial	0.00
2	H17-N1-N2-C3 -29°; N1-N2-C3-C4 164°; C5-C6-C7-S8 63°; C6-C7-S8-C9 169°; C7-S8-C9-C10 -68°; N2 on C3 equatorial; C7 on C6 equatorial; S8 on C9 equatorial	0.40
3	H17-N1-N2-C3 -29°; N1-N2-C3-C4 165°; C5-C6-C7-S8 170°; C6-C7-S8-C9 170°; C7-S8-C9-C10 69°; N2 on C3 equatorial; C7 on C6 equatorial; S8 on C9 equatorial	1.23
4	H17-N1-N2-C3 -29°; N1-N2-C3-C4 163°; C5-C6-C7-S8 -59°; C6-C7-S8-C9 175°; C7-S8-C9-C10 74°; N2 on C3 equatorial; C7 on C6 equatorial; S8 on C9 equatorial	1.35
5	H17-N1-N2-C3 148°; N1-N2-C3-C4 -68°; C5-C6-C7-S8 59°; C6-C7-S8-C9 68°; C7-S8-C9-C10 -88°; N2 on C3 equatorial; C7 on C6 equatorial; S8 on C9 equatorial	2.42

**NN[C@H]1CC[C@@H](CS[C@H]2CCCSC2)OC1**

conformer	shape	ΔE (kcal/mol)
1	H17-N1-N2-C3 -29°; N1-N2-C3-C4 172°; C5-C6-C7-S8 -61°; C6-C7-S8-C9 -60°; C7-S8-C9-C10 177°; N2 on C3 axial; C7 on C6 equatorial; S8 on C9 equatorial	0.00
2	H17-N1-N2-C3 150°; N1-N2-C3-C4 55°; C5-C6-C7-S8 -155°; C6-C7-S8-C9 -74°; C7-S8-C9-C10 -42°; N2 on C3 axial; C7 on C6 equatorial; S8 on C9 equatorial	0.23
3	H17-N1-N2-C3 152°; N1-N2-C3-C4 171°; C5-C6-C7-S8 -170°; C6-C7-S8-C9 -76°; C7-S8-C9-C10 111°; N2 on C3 axial; C7 on C6 equatorial; S8 on C9 equatorial	0.64
4	H17-N1-N2-C3 -34°; N1-N2-C3-C4 56°; C5-C6-C7-S8 -66°; C6-C7-S8-C9 -174°; C7-S8-C9-C10 -60°; N2 on C3 axial; C7 on C6 equatorial; S8 on C9 equatorial	1.34
5	H17-N1-N2-C3 -33°; N1-N2-C3-C4 56°; C5-C6-C7-S8 -168°; C6-C7-S8-C9 -116°; C7-S8-C9-C10 71°; N2 on C3 axial; C7 on C6 equatorial; S8 on C9 equatorial	1.49